## Conformers of CS[C@]1(Br)C[C@@]2(S(=O)(=O)CF)[C@H]([C@H]3CC[C@H]31)[N@@]2C(F)(F)S, computed (gas phase, atoms numbered as in the SMILES, hydrogens last, from a machine-learned potential, ±0.1 kcal/mol)

conformer,shape,relative energy (kcal/mol)
1,C1-S2-C3-Br4 65°; C5-C6-S7-O8 153°; C6-S7-C10-F11 56°; C12-N17-C18-F19 153°; N17-C18-S21-H36 -45°,0.00
2,C1-S2-C3-Br4 -60°; C5-C6-S7-O8 17°; C6-S7-C10-F11 56°; C12-N17-C18-F19 37°; N17-C18-S21-H36 -46°,0.04
3,C1-S2-C3-Br4 66°; C5-C6-S7-O8 15°; C6-S7-C10-F11 55°; C12-N17-C18-F19 155°; N17-C18-S21-H36 -72°,2.04
4,C1-S2-C3-Br4 -60°; C5-C6-S7-O8 151°; C6-S7-C10-F11 168°; C12-N17-C18-F19 35°; N17-C18-S21-H36 -45°,3.19
5,C1-S2-C3-Br4 -176°; C5-C6-S7-O8 152°; C6-S7-C10-F11 57°; C12-N17-C18-F19 153°; N17-C18-S21-H36 -45°,4.22